Calculated enthalpies of isomers (isolated molecules, 298.15 K)

**C9H12O2 (±0.5 kcal/mol)**

{"isomer": "CO[C@@H](CO)c1ccccc1", "enthalpy_above_the_lowest_of_these_kcal_per_mol": 0.0}
{"isomer": "CC(C)(CC=O)c1ccco1", "enthalpy_above_the_lowest_of_these_kcal_per_mol": 4.5}
{"isomer": "CC[C@@H](C=O)Cc1ccco1", "enthalpy_above_the_lowest_of_these_kcal_per_mol": 6.1}
{"isomer": "C=C(C)C(=C=O)CCC(C)=O", "enthalpy_above_the_lowest_of_these_kcal_per_mol": 14.0}
{"isomer": "C#CC[C@@H](OC(C)=O)C(=C)C", "enthalpy_above_the_lowest_of_these_kcal_per_mol": 29.9}

**C8H10FNO (±0.2 kcal/mol)**

{"isomer": "CC(=O)N/C=C/C=C/C=C\\F", "enthalpy_above_the_lowest_of_these_kcal_per_mol": 0.0}
{"isomer": "CC(=O)N/C=C/C=C/C=C/F", "enthalpy_above_the_lowest_of_these_kcal_per_mol": 0.8}
{"isomer": "CC(=O)N/C=C/C=C\\C=C/F", "enthalpy_above_the_lowest_of_these_kcal_per_mol": 1.4}
{"isomer": "CC(=O)N/C=C/C=C\\C=C\\F", "enthalpy_above_the_lowest_of_these_kcal_per_mol": 1.7}

**C5H6N2O4 (±0.2 kcal/mol)**

{"isomer": "NC(=O)CC(=O)/C=C/[N+](=O)[O-]", "enthalpy_above_the_lowest_of_these_kcal_per_mol": 0.0}
{"isomer": "NC(=O)CC(=O)/C=C\\[N+](=O)[O-]", "enthalpy_above_the_lowest_of_these_kcal_per_mol": 2.8}

**C11H13F4N6O2P (±0.3 kcal/mol)**

{"isomer": "N#Cc1nn[nH]c1N(OC(=O)[C@@H]1CCNC1)[P@](CF)CC(F)(F)F", "enthalpy_above_the_lowest_of_these_kcal_per_mol": 0.0}
{"isomer": "N#Cc1nn[nH]c1N(OC(=O)[C@@H]1CCNC1)[P@@](CF)CC(F)(F)F", "enthalpy_above_the_lowest_of_these_kcal_per_mol": 1.3}

**C7H9F3O3S (±0.6 kcal/mol)**

{"isomer": "COC(=O)[C@@H]1CCS[C@H]1OC(F)(F)F", "enthalpy_above_the_lowest_of_these_kcal_per_mol": 0.0}
{"isomer": "FC(F)(F)O[C@@H]1CC[C@H]2OCO[C@H]2S1", "enthalpy_above_the_lowest_of_these_kcal_per_mol": 20.4}

**C9H17NOS2 (±0.6 kcal/mol)**

{"isomer": "CC(=O)N[C@@H]1CCCSCS[C@@H]1C", "enthalpy_above_the_lowest_of_these_kcal_per_mol": 0.0}
{"isomer": "N[C@@]1(CCO)C[C@]2(S)CCC[C@@H]2S1", "enthalpy_above_the_lowest_of_these_kcal_per_mol": 3.9}
{"isomer": "N[C@@H]1S[C@H]2C[C@@H](O)CCC[C@@H]2[C@H]1S", "enthalpy_above_the_lowest_of_these_kcal_per_mol": 4.7}
{"isomer": "O[C@@H]1CC[C@@H]2CS[C@@H](S)NC[C@H]2C1", "enthalpy_above_the_lowest_of_these_kcal_per_mol": 10.9}
{"isomer": "CSCC(=O)[C@@H]1CNCC[C@H]1SC", "enthalpy_above_the_lowest_of_these_kcal_per_mol": 14.8}
{"isomer": "C1CNCC[C@@H](OC2SCCS2)C1", "enthalpy_above_the_lowest_of_these_kcal_per_mol": 25.4}
{"isomer": "COCN(C)[C@@]12CCC[C@@H]1SSC2", "enthalpy_above_the_lowest_of_these_kcal_per_mol": 26.8}
{"isomer": "CO[C@@H]1CC[C@@H](CN2CCCS2)S1", "enthalpy_above_the_lowest_of_these_kcal_per_mol": 34.0}

**C13H13F (±0.2 kcal/mol)**

{"isomer": "Cc1ccc([C@H]2C=C[C@@H](F)C=C2)cc1", "enthalpy_above_the_lowest_of_these_kcal_per_mol": 0.0}
{"isomer": "Cc1ccc([C@H]2C=C[C@H](F)C=C2)cc1", "enthalpy_above_the_lowest_of_these_kcal_per_mol": 0.1}

**C8H12O4S (±0.6 kcal/mol)**

{"isomer": "CS(=O)(=O)[C@@H]1CCC=C1CC(=O)O", "enthalpy_above_the_lowest_of_these_kcal_per_mol": 0.0}
{"isomer": "CS(=O)(=O)C1=CCC[C@@H]1CC(=O)O", "enthalpy_above_the_lowest_of_these_kcal_per_mol": 2.7}
{"isomer": "CC(=O)C[C@@H]1COC(=O)[C@H]1[S@](C)=O", "enthalpy_above_the_lowest_of_these_kcal_per_mol": 11.5}
{"isomer": "C=CC[C@@H]1C(=O)OC[C@H]1S(C)(=O)=O", "enthalpy_above_the_lowest_of_these_kcal_per_mol": 16.4}
{"isomer": "CS(=O)(=O)[C@@H]1C[C@H]1/C=C\\CC(=O)O", "enthalpy_above_the_lowest_of_these_kcal_per_mol": 24.8}
{"isomer": "CS(=O)(=O)/C=C\\[C@@H]1C[C@H]1CC(=O)O", "enthalpy_above_the_lowest_of_these_kcal_per_mol": 27.0}
{"isomer": "CS(=O)(=O)/C(=C\\CC(=O)O)C1CC1", "enthalpy_above_the_lowest_of_these_kcal_per_mol": 28.2}
{"isomer": "COC(=O)[C@@H]1C[C@H]1/C=C/S(C)(=O)=O", "enthalpy_above_the_lowest_of_these_kcal_per_mol": 35.1}